Conformers of C[C@H](O)/C=C\C(=O)Cl (computed, isolated molecules, atoms numbered as in the SMILES, hydrogens last, machine-learned potential, ±0.4 kJ/mol)

| conformer | shape | relative energy (kJ/mol) |
| --- | --- | --- |
| 1 | C1-C2-O3-H13 166°; C1-C2-C4-C5 -166°; C4-C5-C6-O7 -18°; hydrogen bond O3-H···O7 2.11 Å | 0.00 |
| 2 | C1-C2-O3-H13 59°; C1-C2-C4-C5 -84°; C4-C5-C6-O7 10° | 1.76 |
| 3 | C1-C2-O3-H13 -41°; C1-C2-C4-C5 -86°; C4-C5-C6-O7 11° | 5.20 |
| 4 | C1-C2-O3-H13 -60°; C1-C2-C4-C5 88°; C4-C5-C6-O7 -11°; hydrogen bond O3-H···O7 1.90 Å | 5.23 |
| 5 | C1-C2-O3-H13 173°; C1-C2-C4-C5 -142°; C4-C5-C6-O7 144° | 12.12 |